Computed conformers (isolated molecules, atoms numbered as in the SMILES, hydrogens last, from a machine-learned potential, ±0.1 kcal/mol):

**CC[C@H]1CSC[C@H]1C[C@H](c1cn[nH]c1)S(N)(=O)=O**

| conformer | shape | ΔE (kcal/mol) |
| --- | --- | --- |
| 1 | C1-C2-C3-C4 179°; C6-C7-C8-C9 -63°; C7-C8-C9-C10 -56°; C8-C9-C10-C11 -54°; C8-C9-S15-N16 -177° | 0.00 |
| 2 | C1-C2-C3-C4 67°; C6-C7-C8-C9 -65°; C7-C8-C9-C10 -62°; C8-C9-C10-C11 120°; C8-C9-S15-N16 -177° | 0.02 |
| 3 | C1-C2-C3-C4 179°; C6-C7-C8-C9 -65°; C7-C8-C9-C10 -57°; C8-C9-C10-C11 114°; C8-C9-S15-N16 -59° | 0.19 |
| 4 | C1-C2-C3-C4 65°; C6-C7-C8-C9 -60°; C7-C8-C9-C10 -55°; C8-C9-C10-C11 -53°; C8-C9-S15-N16 -177° | 0.50 |
| 5 | C1-C2-C3-C4 65°; C6-C7-C8-C9 -60°; C7-C8-C9-C10 -56°; C8-C9-C10-C11 118°; C8-C9-S15-N16 -59° | 0.79 |

**CC[C@H]1CSC[C@@H]1C[C@H](c1cn[nH]c1)S(N)(=O)=O**

| conformer | shape | ΔE (kcal/mol) |
| --- | --- | --- |
| 1 | C1-C2-C3-C4 59°; C6-C7-C8-C9 54°; C7-C8-C9-C10 -174°; C8-C9-C10-C11 120°; C8-C9-S15-N16 172° | 0.00 |
| 2 | C1-C2-C3-C4 74°; C6-C7-C8-C9 -178°; C7-C8-C9-C10 -60°; C8-C9-C10-C11 -53°; C8-C9-S15-N16 -178° | 0.31 |
| 3 | C1-C2-C3-C4 60°; C6-C7-C8-C9 54°; C7-C8-C9-C10 -174°; C8-C9-C10-C11 -53°; C8-C9-S15-N16 174° | 0.35 |
| 4 | C1-C2-C3-C4 58°; C6-C7-C8-C9 65°; C7-C8-C9-C10 -80°; C8-C9-C10-C11 -39°; C8-C9-S15-N16 66° | 0.49 |
| 5 | C1-C2-C3-C4 178°; C6-C7-C8-C9 -176°; C7-C8-C9-C10 -59°; C8-C9-C10-C11 -40°; C8-C9-S15-N16 -61° | 0.61 |

**CC[C@H]1CSCC[C@H]1C#N**

| conformer | shape | ΔE (kcal/mol) |
| --- | --- | --- |
| 1 | C1-C2-C3-C4 178°; C2 on C3 equatorial; C9 on C8 axial | 0.00 |
| 2 | C1-C2-C3-C4 67°; C2 on C3 equatorial; C9 on C8 axial | 0.25 |
| 3 | C1-C2-C3-C4 61°; C2 on C3 axial; C9 on C8 equatorial | 1.57 |
| 4 | C1-C2-C3-C4 -52°; C2 on C3 equatorial; C9 on C8 axial | 2.41 |
| 5 | C1-C2-C3-C4 169°; C2 on C3 axial; C9 on C8 equatorial | 3.70 |

**CC[C@H]1CSCC[C@@H]1C#N**

| conformer | shape | ΔE (kcal/mol) |
| --- | --- | --- |
| 1 | C1-C2-C3-C4 62°; C2 on C3 equatorial; C9 on C8 equatorial | 0.00 |
| 2 | C1-C2-C3-C4 61°; C2 on C3 axial; C9 on C8 axial | 0.32 |
| 3 | C1-C2-C3-C4 -66°; C2 on C3 equatorial; C9 on C8 equatorial | 0.43 |
| 4 | C1-C2-C3-C4 177°; C2 on C3 axial; C9 on C8 axial | 0.62 |
| 5 | C1-C2-C3-C4 142°; C2 on C3 equatorial; C9 on C8 equatorial | 1.65 |

**CC[C@H]1CSCC[C@H]1C(=O)CN1CCC[C@H]2CCCC[C@H]2NC1**

| conformer | shape | ΔE (kcal/mol) |
| --- | --- | --- |
| 1 | C1-C2-C3-C4 170°; C7-C8-C9-O10 74°; C8-C9-C11-N12 54°; C9-C11-N12-C13 76°; C2 on C3 equatorial; C9 on C8 axial; C15 on C16 axial; N22 on C21 equatorial | 0.00 |
| 2 | C1-C2-C3-C4 -51°; C7-C8-C9-O10 61°; C8-C9-C11-N12 -173°; C9-C11-N12-C13 157°; C2 on C3 equatorial; C9 on C8 axial; C15 on C16 axial; N22 on C21 equatorial | 1.88 |
| 3 | C1-C2-C3-C4 171°; C7-C8-C9-O10 75°; C8-C9-C11-N12 54°; C9-C11-N12-C13 77° | 4.77 |
| 4 | C1-C2-C3-C4 177°; C7-C8-C9-O10 90°; C8-C9-C11-N12 165°; C9-C11-N12-C13 -63° | 5.09 |
| 5 | C1-C2-C3-C4 65°; C7-C8-C9-O10 72°; C8-C9-C11-N12 179°; C9-C11-N12-C13 73° | 6.06 |

**CC[C@H]1CSCC[C@H]1C(=O)CN1CCC[C@@H]2CCCC[C@H]2NC1**

| conformer | shape | ΔE (kcal/mol) |
| --- | --- | --- |
| 1 | C1-C2-C3-C4 65°; C7-C8-C9-O10 139°; C8-C9-C11-N12 -48°; C9-C11-N12-C13 158°; C2 on C3 axial; C9 on C8 equatorial; C15 on C16 equatorial; N22 on C21 equatorial | 0.00 |
| 2 | C1-C2-C3-C4 55°; C7-C8-C9-O10 -165°; C8-C9-C11-N12 178°; C9-C11-N12-C13 -65°; C2 on C3 axial; C9 on C8 equatorial; C15 on C16 equatorial; N22 on C21 equatorial | 2.54 |
| 3 | C1-C2-C3-C4 -77°; C7-C8-C9-O10 19°; C8-C9-C11-N12 -178°; C9-C11-N12-C13 68°; C2 on C3 axial; C9 on C8 equatorial; C15 on C16 equatorial; N22 on C21 equatorial | 5.86 |
| 4 | C1-C2-C3-C4 175°; C7-C8-C9-O10 150°; C8-C9-C11-N12 -81°; C9-C11-N12-C13 79° | 6.28 |
| 5 | C1-C2-C3-C4 57°; C7-C8-C9-O10 16°; C8-C9-C11-N12 -164°; C9-C11-N12-C13 73° | 6.43 |